# Calculated effects of one substituent (isolated molecules, 298.15 K, ±0.5 kcal/mol)

## Bond dissociation enthalpy

| substituent | molecule | product | bond dissociation enthalpy (kcal/mol) |
| --- | --- | --- | --- |
| hydroxy | O=C(O)Cc1ccc(Cl)cc1 | O=C(O)[CH]c1ccc(Cl)cc1 + [H] | 83.5 |
| aminomethyl | NCC(=O)Cc1ccc(Cl)cc1 | NCC(=O)[CH]c1ccc(Cl)cc1 + [H] | 83.3 |
| bromo | O=C(Br)Cc1ccc(Cl)cc1 | O=C(Br)[CH]c1ccc(Cl)cc1 + [H] | 83.1 |
| phenoxy | O=C(Cc1ccc(Cl)cc1)Oc1ccccc1 | O=C([CH]c1ccc(Cl)cc1)Oc1ccccc1 + [H] | 87.8 |
| methoxy | COC(=O)Cc1ccc(Cl)cc1 | COC(=O)[CH]c1ccc(Cl)cc1 + [H] | 83.8 |
| methylthio | CSC(=O)Cc1ccc(Cl)cc1 | CSC(=O)[CH]c1ccc(Cl)cc1 + [H] | 83.3 |
| dimethylphosphino | CP(C)C(=O)Cc1ccc(Cl)cc1 | CP(C)C(=O)[CH]c1ccc(Cl)cc1 + [H] | 83.2 |
| tert-butyl | CC(C)(C)C(=O)Cc1ccc(Cl)cc1 | CC(C)(C)C(=O)[CH]c1ccc(Cl)cc1 + [H] | 83.3 |
| vinyl | C=CC(=O)Cc1ccc(Cl)cc1 | C=CC(=O)[CH]c1ccc(Cl)cc1 + [H] | 82.6 |
| carboxy | O=C(O)C(=O)Cc1ccc(Cl)cc1 | O=C(O)C(=O)[CH]c1ccc(Cl)cc1 + [H] | 80.8 |
| H | O=CCc1ccc(Cl)cc1 | O=C[CH]c1ccc(Cl)cc1 + [H] | 82.1 |
| methoxycarbonyl | COC(=O)C(=O)Cc1ccc(Cl)cc1 | COC(=O)C(=O)[CH]c1ccc(Cl)cc1 + [H] | 82.0 |

| substituent | molecule | product | bond dissociation enthalpy (kcal/mol) |
| --- | --- | --- | --- |
| chloro | O=CCCC(=O)Cl | O=C[CH]CC(=O)Cl + [H] | 92.7 |
| trifluoromethoxy | O=CCCC(=O)OC(F)(F)F | O=C[CH]CC(=O)OC(F)(F)F + [H] | 92.8 |
| 4-nitrophenyl | O=CCCC(=O)c1ccc([N+](=O)[O-])cc1 | O=C[CH]CC(=O)c1ccc([N+](=O)[O-])cc1 + [H] | 92.3 |
| H | O=CCCC=O | O=C[CH]CC=O + [H] | 92.1 |
| acetyl | CC(=O)C(=O)CCC=O | CC(=O)C(=O)C[CH]C=O + [H] | 91.3 |
| methylsulfinyl | CS(=O)C(=O)CCC=O | CS(=O)C(=O)C[CH]C=O + [H] | 93.0 |
| hydroxy | O=CCCC(=O)O | O=C[CH]CC(=O)O + [H] | 92.2 |
| aminomethyl | NCC(=O)CCC=O | NCC(=O)C[CH]C=O + [H] | 92.7 |
| phenyl | O=CCCC(=O)c1ccccc1 | O=C[CH]CC(=O)c1ccccc1 + [H] | 91.5 |
| amino | NC(=O)CCC=O | NC(=O)C[CH]C=O + [H] | 90.2 |
| 4-chlorophenyl | O=CCCC(=O)c1ccc(Cl)cc1 | O=C[CH]CC(=O)c1ccc(Cl)cc1 + [H] | 91.9 |
| carbamoyl | NC(=O)C(=O)CCC=O | NC(=O)C(=O)C[CH]C=O + [H] | 91.9 |

## Proton affinity

| substituent | molecule | product | proton affinity (kcal/mol) |
| --- | --- | --- | --- |
| chloromethyl | O=[N+]([O-])c1cc(CCl)on1 | O=[N+]([O-])c1cc(CCl)o[nH+]1 | 188.6 |
| 4-fluorophenyl | O=[N+]([O-])c1cc(-c2ccc(F)cc2)on1 | O=[N+]([O-])c1cc(-c2ccc(F)cc2)o[nH+]1 | 196.4 |
| 4-aminophenyl | Nc1ccc(-c2cc([N+](=O)[O-])no2)cc1 | Nc1ccc(-c2cc([N+](=O)[O-])[nH+]o2)cc1 | 206.8 |
| benzyl | O=[N+]([O-])c1cc(Cc2ccccc2)on1 | O=[N+]([O-])c1cc(Cc2ccccc2)o[nH+]1 | 196.5 |
| H | O=[N+]([O-])c1ccon1 | O=[N+]([O-])c1cco[nH+]1 | 186.3 |
| tert-butyl | CC(C)(C)c1cc([N+](=O)[O-])no1 | CC(C)(C)c1cc([N+](=O)[O-])[nH+]o1 | 196.5 |
| formyl | O=Cc1cc([N+](=O)[O-])no1 | O=Cc1cc([N+](=O)[O-])[nH+]o1 | 181.3 |
| aminomethyl | NCc1cc([N+](=O)[O-])no1 | NCc1cc([N+](=O)[O-])[nH+]o1 | 195.5 |
| chloro | O=[N+]([O-])c1cc(Cl)on1 | O=[N+]([O-])c1cc(Cl)o[nH+]1 | 185.0 |
| mercapto | O=[N+]([O-])c1cc(S)on1 | O=[N+]([O-])c1cc(S)o[nH+]1 | 191.2 |
| methylthio | CSc1cc([N+](=O)[O-])no1 | CSc1cc([N+](=O)[O-])[nH+]o1 | 196.4 |
| isopropyl | CC(C)c1cc([N+](=O)[O-])no1 | CC(C)c1cc([N+](=O)[O-])[nH+]o1 | 195.6 |